## Vibrations, calculated (gas phase, harmonic)

### CP(C)[C@]1(C(F)F)c2onc([N+](=O)[O-])c2[C@H]1/C=N/O, C9H10F2N3O4P

Frequencies (harmonic, cm-1): 30, 33, 42, 46, 61, 73, 97, 112, 135, 175, 178, 202, 205, 219, 245, 272, 286, 291, 312, 327, 345, 366, 388, 428, 454, 524, 562, 583, 601, 612, 668, 693, 724, 738, 777, 797, 831, 842, 872, 900, 905, 922, 943, 964, 978, 997, 1027, 1105, 1116, 1136, 1155, 1202, 1206, 1276, 1306, 1328, 1342, 1351, 1375, 1387, 1406, 1440, 1450, 1465, 1471, 1478, 1487, 1508, 1612, 1657, 1690, 3033, 3037, 3105, 3117, 3118, 3122, 3140, 3158, 3161, 3838
Zero-point energy: 523.7 kJ/mol
Entropy at 298.15 K (vibrations below 60 cm^-1 counted as 60): 601.0 J/(mol K)
Rotational constants (GHz): 0.392, 0.294, 0.221

### CP(C)[C@]1(C(F)F)c2onc([N+](=O)[O-])c2[C@@H]1/C=N/O, C9H10F2N3O4P

Frequencies (harmonic, cm-1): 30, 40, 49, 59, 63, 80, 102, 123, 137, 166, 184, 196, 213, 242, 256, 260, 266, 288, 307, 328, 347, 390, 401, 425, 454, 509, 551, 598, 615, 649, 689, 693, 722, 726, 771, 803, 825, 837, 860, 881, 906, 919, 929, 970, 977, 1001, 1030, 1076, 1112, 1126, 1157, 1183, 1215, 1283, 1318, 1322, 1338, 1356, 1380, 1394, 1410, 1440, 1446, 1470, 1471, 1480, 1488, 1517, 1611, 1662, 1697, 3025, 3035, 3097, 3108, 3113, 3120, 3131, 3143, 3144, 3835
Zero-point energy: 523.8 kJ/mol
Entropy at 298.15 K (vibrations below 60 cm^-1 counted as 60): 597.2 J/(mol K)
Rotational constants (GHz): 0.468, 0.272, 0.240

### O=C(CS)OCC(F)(F)F, C4H5F3O2S

Frequencies (harmonic, cm-1): 25, 45, 62, 112, 149, 217, 245, 261, 331, 363, 455, 540, 554, 606, 657, 726, 760, 839, 864, 954, 982, 1010, 1106, 1178, 1204, 1214, 1273, 1294, 1319, 1334, 1458, 1467, 1500, 1814, 2711, 3091, 3095, 3152, 3167
Zero-point energy: 252.0 kJ/mol
Entropy at 298.15 K (vibrations below 60 cm^-1 counted as 60): 432.2 J/(mol K)
Rotational constants (GHz): 2.087, 0.551, 0.490

### CCC[P@](C)[C@H](CB(O)O)[P@](C)OCOC(=O)c1cc(Cl)nnn1, C12H21BClN3O5P2

Frequencies (harmonic, cm-1): 5, 13, 19, 32, 39, 44, 48, 57, 60, 76, 88, 111, 121, 124, 149, 164, 169, 183, 196, 202, 205, 230, 234, 248, 270, 276, 297, 314, 332, 355, 365, 379, 399, 416, 434, 436, 463, 495, 513, 526, 527, 573, 606, 652, 673, 701, 714, 717, 731, 756, 758, 766, 786, 807, 808, 830, 876, 885, 886, 895, 901, 914, 930, 937, 948, 982, 1011, 1013, 1033, 1047, 1053, 1061, 1098, 1100, 1126, 1132, 1162, 1174, 1193, 1236, 1239, 1262, 1263, 1293, 1318, 1321, 1333, 1336, 1339, 1369, 1380, 1396, 1416, 1427, 1448, 1456, 1457, 1459, 1470, 1473, 1480, 1496, 1507, 1516, 1523, 1546, 1601, 1787, 3013, 3016, 3017, 3024, 3029, 3030, 3033, 3064, 3065, 3075, 3082, 3106, 3108, 3114, 3121, 3126, 3128, 3158, 3236, 3855, 3895
Zero-point energy: 904.9 kJ/mol
Entropy at 298.15 K (vibrations below 60 cm^-1 counted as 60): 766.4 J/(mol K)
Rotational constants (GHz): 0.255, 0.105, 0.096

### CCC[P@](C)[C@H](CB(O)O)[P@@](C)OCOC(=O)c1cc(Cl)nnn1, C12H21BClN3O5P2

Frequencies (harmonic, cm-1): 15, 23, 28, 33, 41, 45, 72, 82, 85, 94, 104, 120, 132, 142, 144, 160, 167, 180, 190, 199, 200, 217, 236, 246, 257, 287, 299, 302, 323, 340, 353, 396, 398, 413, 420, 429, 493, 506, 521, 541, 556, 602, 613, 653, 704, 711, 716, 722, 742, 754, 760, 774, 784, 807, 809, 820, 846, 874, 880, 891, 904, 915, 919, 920, 968, 991, 1014, 1022, 1038, 1056, 1061, 1090, 1101, 1102, 1120, 1135, 1144, 1165, 1178, 1235, 1252, 1259, 1265, 1298, 1319, 1325, 1328, 1329, 1332, 1358, 1372, 1374, 1415, 1430, 1447, 1449, 1455, 1456, 1461, 1472, 1483, 1502, 1507, 1512, 1517, 1545, 1593, 1823, 2982, 3020, 3029, 3029, 3030, 3036, 3040, 3058, 3078, 3084, 3101, 3105, 3112, 3117, 3121, 3123, 3145, 3162, 3250, 3696, 3886
Zero-point energy: 905.7 kJ/mol
Entropy at 298.15 K (vibrations below 60 cm^-1 counted as 60): 752.8 J/(mol K)
Rotational constants (GHz): 0.344, 0.116, 0.115